Electron affinities of radicals (calculated, gas phase, 298.15 K, machine-learned potential, ±0.02 eV):

radical: anion, electron affinity (eV)
- C=C[CH]C(=O)N(C)CCc1ccccc1: C=C[CH-]C(=O)N(C)CCc1ccccc1, 1.655
- C=C[CH]C(=O)N(C)CN(C)C: C=C[CH-]C(=O)N(C)CN(C)C, 1.673
- C=C[CH]C(=O)N(C)COC: C=C[CH-]C(=O)N(C)COC, 1.788
- C=C[CH]C(=O)N(C)CCO: C=C[CH-]C(=O)N(C)CCO, 1.956
- C=CCC(=O)N(C)CC[O]: C=CCC(=O)N(C)CC[O-], 2.442